Calculated isomers (gas phase, 298.15 K, ±0.6 kcal/mol)

**C15H15ClFN**

{"isomer": "NC[C@H](Cc1ccc(F)cc1)c1ccc(Cl)cc1", "delta_h_relative_to_the_lowest_isomer_listed_kcal_per_mol": 0.0}
{"isomer": "NC[C@H](Cc1ccc(Cl)cc1)c1ccc(F)cc1", "delta_h_relative_to_the_lowest_isomer_listed_kcal_per_mol": 0.0}

**C5H8F2O3S**

{"isomer": "CS(=O)(=O)C[C@H](C=O)C(F)F", "delta_h_relative_to_the_lowest_isomer_listed_kcal_per_mol": 15.1}
{"isomer": "CS(=O)(=O)[C@H](C=O)CC(F)F", "delta_h_relative_to_the_lowest_isomer_listed_kcal_per_mol": 14.3}
{"isomer": "CSCOC(=O)OCC(F)F", "delta_h_relative_to_the_lowest_isomer_listed_kcal_per_mol": 0.0}